Calculated reaction enthalpies from bond strengths (isolated molecules, 298.15 K, bond dissociation enthalpies in kcal/mol, ±0.5 kcal/mol):

CCC1COC(C=O)C1 + ammonia, N → CCC1COC(N)C1 + formaldehyde, C=O; broken C-C in CCC1COC(C=O)C1 77.8, N-H in ammonia, N 107.2; formed C-N in CCC1COC(N)C1 87.6, C-H in formaldehyde, C=O 88.1; ΔH 185.0 - 175.7 = 9.3 kcal/mol